Conformers of N#CC(F)(F)[C@@H]1N[C@](N)(CO)[C@@H](Cl)C[C@@H]1NN, computed (gas phase, atoms numbered as in the SMILES, hydrogens last, machine-learned potential, ±0.4 kJ/mol)

| conformer | shape | energy above the lowest (kJ/mol) |
| --- | --- | --- |
| 1 | C2-C3-C6-N7 174°; N7-C8-N9-H20 177°; N7-C8-C10-O11 -60°; C8-C10-O11-H24 178°; C14-C15-N16-N17 69°; C3 on C6 equatorial; N9 on C8 axial; C10 on C8 equatorial; Cl13 on C12 equatorial; N16 on C15 axial | 0.00 |
| 2 | C2-C3-C6-N7 47°; N7-C8-N9-H20 176°; N7-C8-C10-O11 -58°; C8-C10-O11-H24 98°; C14-C15-N16-N17 65°; C3 on C6 equatorial; N9 on C8 axial; C10 on C8 equatorial; Cl13 on C12 equatorial; N16 on C15 axial | 2.90 |
| 3 | C2-C3-C6-N7 53°; N7-C8-N9-H20 -174°; N7-C8-C10-O11 165°; C8-C10-O11-H24 64°; C14-C15-N16-N17 -53°; C3 on C6 equatorial; N9 on C8 axial; C10 on C8 equatorial; Cl13 on C12 equatorial; N16 on C15 axial | 4.47 |
| 4 | C2-C3-C6-N7 49°; N7-C8-N9-H20 170°; N7-C8-C10-O11 62°; C8-C10-O11-H24 -51°; C14-C15-N16-N17 65°; C3 on C6 equatorial; N9 on C8 axial; C10 on C8 equatorial; Cl13 on C12 equatorial; N16 on C15 axial | 5.51 |
| 5 | C2-C3-C6-N7 -66°; N7-C8-N9-H20 -29°; N7-C8-C10-O11 -57°; C8-C10-O11-H24 175°; C14-C15-N16-N17 151°; C3 on C6 equatorial; N9 on C8 axial; C10 on C8 equatorial; Cl13 on C12 equatorial; N16 on C15 axial | 11.29 |